## Calculated isomers (gas phase, 298.15 K)

### C11H22 (±0.9 kJ/mol)

isomer: relative enthalpy (kJ/mol)
- CC(C)[C@H]1CC[C@H](C(C)C)C1: 0
- CC(C)[C@H]1CC[C@@H](C(C)C)C1: 0

### C3H6N2Si (±0.7 kJ/mol)

- N#C[C@H]1N[C@@H]1[SiH3]: 0
- N#C[C@H]1N[C@H]1[SiH3]: 2

### C16H15ClO (±1.2 kJ/mol)

- Clc1ccc([C@H]2CC[C@@H]2Oc2ccccc2)cc1: 0
- Clc1ccc([C@H]2CC[C@H]2Oc2ccccc2)cc1: 8

### C10H14Cl2N6O3S (±1.3 kJ/mol)

- NS(=O)(=O)[C@]1(Cl)C[C@H](/N=C\c2ccncn2)N[C@](Cl)(CO)N1: 0
- NS(=O)(=O)[C@]1(Cl)C[C@H](/N=C\c2ccncn2)N[C@@](Cl)(CO)N1: 33

### C8H12O2S (±0.9 kJ/mol)

- CC(=O)C[C@H]1CC[C@H](S)C1=O: 0
- CC(=O)C[C@H]1CC[C@@H](S)C1=O: 1

### C8H14F3N3O6S2 (±1.3 kJ/mol)

- C[C@H]1NCS[C@H](S(N)(=O)=O)[C@@]1(C[C@H](O)OC(F)(F)F)[N+](=O)[O-]: 0
- C[C@H]1NCS[C@H](S(N)(=O)=O)[C@@]1(C[C@@H](O)OC(F)(F)F)[N+](=O)[O-]: 19
- C[C@H]1NCS[C@H](S(N)(=O)=O)[C@]1(C[C@H](O)OC(F)(F)F)[N+](=O)[O-]: 21
- C[C@H]1NCS[C@H](S(N)(=O)=O)[C@]1(C[C@@H](O)OC(F)(F)F)[N+](=O)[O-]: 23

### C13H27N5O3S (±1.3 kJ/mol)

- CN(C)[C@H]1NC[C@]2([C@H](O)[C@H]3CNCC[C@H]3S(N)(=O)=O)C[C@@H]2N1: 0
- CN(C)[C@H]1NC[C@]2([C@@H](O)[C@H]3CNCC[C@H]3S(N)(=O)=O)C[C@@H]2N1: 10

### C12H14O (±1 kJ/mol)

- OC[C@H]1C[C@H]1/C=C/c1ccccc1: 0
- OC[C@H]1C[C@@H]1/C=C/c1ccccc1: 4
- OC[C@H]1C[C@H]1/C=C\c1ccccc1: 4
- OC[C@H]1C[C@@H]1/C=C\c1ccccc1: 5